Geometry, computed (gas phase, Å, at the energy minimum)

42
C12H22N2O3S3
S 1.91 1.40 0.99
H 0.42 3.72 0.63
H -1.55 0.58 1.84
C -0.64 0.44 1.26
H 2.35 -0.66 1.77
C -2.05 -1.93 -1.39
H 0.50 -3.39 -2.86
H -0.58 5.13 2.46
C 0.20 1.71 1.40
H 0.62 -1.10 -2.00
O 2.66 2.59 1.26
O 1.95 0.81 -0.32
H -2.21 -0.27 -2.78
H 3.21 0.58 2.57
C -2.76 -0.69 -1.93
C 0.37 -1.86 -1.25
C -1.01 0.04 -0.18
H -0.48 2.64 -0.43
C -0.88 -1.46 -0.47
H -0.91 -2.02 0.46
C -1.31 4.37 2.71
H -0.37 0.58 -0.88
C -0.12 -3.11 -2.01
S -2.73 0.49 -0.56
H -1.41 -2.25 -3.30
H -3.79 -0.88 -2.22
H -2.76 -2.51 -0.80
H -0.16 -3.96 -1.32
H -0.10 -0.39 1.73
N 2.36 0.30 2.10
H -0.88 3.67 3.43
H 3.68 -2.59 -0.55
N -1.48 -2.78 -2.44
S -1.89 3.52 1.23
C -0.31 2.91 0.61
O 1.57 -2.21 0.78
H 2.79 -2.79 -2.09
C 2.90 -2.18 -1.18
H -2.18 4.84 3.16
H 3.17 -1.17 -1.49
C 1.61 -2.10 -0.43
H 0.26 1.97 2.46
SMILES: CSC[C@@H](C[C@@H]1SC[C@H]2NC[C@H](C(C)=O)[C@@H]12)S(N)(=O)=O